**Vibrations, computed (isolated molecules, harmonic)**

**C=CC[P@H]CO, C4H9OP**

Harmonic vibrations (cm^-1): 74, 106, 152, 213, 258, 373, 404, 455, 590, 641, 698, 744, 804, 918, 935, 936, 959, 1027, 1073, 1111, 1204, 1238, 1246, 1324, 1327, 1419, 1442, 1469, 1479, 1679, 2406, 2994, 3035, 3085, 3097, 3141, 3152, 3236, 3797
Zero-point energy: 3.363 eV
Entropy at 298.15 K (vibrations below 60 cm^-1 counted as 60): 362.3 J/(mol K)
Rotational constants (GHz): 3.547, 2.270, 1.535

**C=CC[P@H]COC, C5H11OP**

Harmonic vibrations (cm^-1): 44, 84, 90, 140, 188, 239, 264, 307, 399, 414, 593, 690, 724, 770, 852, 865, 932, 962, 967, 1004, 1020, 1079, 1149, 1184, 1217, 1227, 1235, 1264, 1325, 1348, 1443, 1468, 1476, 1490, 1499, 1517, 1685, 2407, 2982, 2996, 3024, 3052, 3054, 3121, 3139, 3140, 3154, 3236
Zero-point energy: 4.120 eV
Entropy at 298.15 K (vibrations below 60 cm^-1 counted as 60): 398.0 J/(mol K)
Rotational constants (GHz): 2.563, 1.586, 1.106

**C=CC[P@H]C[SiH3], C4H11PSi**

Harmonic vibrations (cm^-1): 38, 78, 98, 136, 157, 228, 299, 404, 517, 555, 598, 690, 705, 746, 782, 812, 896, 925, 940, 953, 954, 967, 968, 1017, 1088, 1104, 1124, 1233, 1236, 1325, 1428, 1443, 1471, 1684, 2249, 2250, 2256, 2382, 3028, 3041, 3087, 3093, 3141, 3150, 3236
Zero-point energy: 3.627 eV
Entropy at 298.15 K (vibrations below 60 cm^-1 counted as 60): 396.5 J/(mol K)
Rotational constants (GHz): 3.789, 1.133, 0.939

**C=CC[P@H]C[Si](C)(C)C, C7H17PSi**

Harmonic vibrations (cm^-1): 15, 49, 76, 103, 109, 147, 162, 169, 177, 184, 195, 227, 240, 273, 305, 404, 586, 596, 632, 665, 676, 697, 703, 707, 758, 766, 776, 810, 847, 863, 880, 893, 923, 941, 954, 1017, 1084, 1103, 1118, 1230, 1236, 1288, 1289, 1296, 1324, 1423, 1443, 1457, 1460, 1460, 1470, 1470, 1471, 1477, 1683, 2381, 3012, 3026, 3026, 3027, 3041, 3070, 3093, 3108, 3108, 3110, 3111, 3112, 3114, 3139, 3148, 3234
Zero-point energy: 5.962 eV
Entropy at 298.15 K (vibrations below 60 cm^-1 counted as 60): 498.0 J/(mol K)
Rotational constants (GHz): 1.756, 0.590, 0.526